Enthalpies of homolysis, calculated (gas phase, 298.15 K, some bonds left out, ±0.02 eV):

CC(C)(C)CC(O)C(=O)O:

{"bond": "C-C", "radicals_formed": "methyl radical ([CH3]) + C[C](C)CC(O)C(=O)O", "enthalpy_of_homolysis_ev": 3.712}
{"bond": "C-C", "radicals_formed": "tert-butyl radical (C[C](C)C) + [CH2]C(O)C(=O)O", "enthalpy_of_homolysis_ev": 3.747}
{"bond": "C-C", "radicals_formed": "[CH2]C(C)(C)C + O=C(O)[CH]O", "enthalpy_of_homolysis_ev": 3.222}
{"bond": "C-O", "radicals_formed": "CC(C)(C)C[CH]C(=O)O + hydroxyl radical ([OH])", "enthalpy_of_homolysis_ev": 3.792}
{"bond": "C-C", "radicals_formed": "CC(C)(C)C[CH]O + O=[C]O", "enthalpy_of_homolysis_ev": 3.828}
{"bond": "C-O", "radicals_formed": "CC(C)(C)CC(O)[C]=O + hydroxyl radical ([OH])", "enthalpy_of_homolysis_ev": 4.777}
{"bond": "C-H", "radicals_formed": "[CH2]C(C)(C)CC(O)C(=O)O + hydrogen atom ([H])", "enthalpy_of_homolysis_ev": 4.450}
{"bond": "C-H", "radicals_formed": "CC(C)(C)[CH]C(O)C(=O)O + hydrogen atom ([H])", "enthalpy_of_homolysis_ev": 4.355}
{"bond": "C-H", "radicals_formed": "CC(C)(C)C[C](O)C(=O)O + hydrogen atom ([H])", "enthalpy_of_homolysis_ev": 3.472}
{"bond": "O-H", "radicals_formed": "CC(C)(C)CC([O])C(=O)O + hydrogen atom ([H])", "enthalpy_of_homolysis_ev": 4.682}
{"bond": "O-H", "radicals_formed": "CC(C)(C)CC(O)C([O])=O + hydrogen atom ([H])", "enthalpy_of_homolysis_ev": 4.828}

CCc1coc(C#N)n1:

{"bond": "C-C", "radicals_formed": "methyl radical ([CH3]) + [CH2]c1coc(C#N)n1", "enthalpy_of_homolysis_ev": 3.478}
{"bond": "C-C", "radicals_formed": "ethyl radical ([CH2]C) + N#Cc1n[c]co1", "enthalpy_of_homolysis_ev": 4.857}
{"bond": "C-C", "radicals_formed": "CCc1co[c]n1 + [C]#N", "enthalpy_of_homolysis_ev": 5.787}
{"bond": "C-H", "radicals_formed": "[CH2]Cc1coc(C#N)n1 + hydrogen atom ([H])", "enthalpy_of_homolysis_ev": 4.437}
{"bond": "C-H", "radicals_formed": "C[CH]c1coc(C#N)n1 + hydrogen atom ([H])", "enthalpy_of_homolysis_ev": 3.867}
{"bond": "C-H", "radicals_formed": "CCc1[c]oc(C#N)n1 + hydrogen atom ([H])", "enthalpy_of_homolysis_ev": 5.287}

C=CCCO[N+](=O)[O-]:

{"bond": "C-C", "radicals_formed": "vinyl radical ([CH]=C) + [CH2]CO[N+](=O)[O-]", "enthalpy_of_homolysis_ev": 4.378}
{"bond": "C-C", "radicals_formed": "allyl radical ([CH2]C=C) + [CH2]O[N+](=O)[O-]", "enthalpy_of_homolysis_ev": 3.273}
{"bond": "C-O", "radicals_formed": "[CH2]CC=C + [O][N+](=O)[O-]", "enthalpy_of_homolysis_ev": 3.612}
{"bond": "C-H", "radicals_formed": "[CH]=CCCO[N+](=O)[O-] + hydrogen atom ([H])", "enthalpy_of_homolysis_ev": 4.822}
{"bond": "C-H", "radicals_formed": "C=[C]CCO[N+](=O)[O-] + hydrogen atom ([H])", "enthalpy_of_homolysis_ev": 4.702}
{"bond": "C-H", "radicals_formed": "C=C[CH]CO[N+](=O)[O-] + hydrogen atom ([H])", "enthalpy_of_homolysis_ev": 3.772}
{"bond": "N-O", "radicals_formed": "C=CCC[O] + O=[N+][O-]", "enthalpy_of_homolysis_ev": 1.794}

FCC=Cc1cccc(Cl)c1:

{"bond": "C-F", "radicals_formed": "fluorine atom ([F]) + [CH2]C=Cc1cccc(Cl)c1", "enthalpy_of_homolysis_ev": 4.015}
{"bond": "C-C", "radicals_formed": "[CH2]F + [CH]=Cc1cccc(Cl)c1", "enthalpy_of_homolysis_ev": 4.432}
{"bond": "C-C", "radicals_formed": "[CH]=CCF + Clc1c[c]ccc1", "enthalpy_of_homolysis_ev": 5.077}
{"bond": "C-Cl", "radicals_formed": "FCC=Cc1c[c]ccc1 + chlorine atom ([Cl])", "enthalpy_of_homolysis_ev": 4.201}
{"bond": "C-H", "radicals_formed": "F[CH]C=Cc1cccc(Cl)c1 + hydrogen atom ([H])", "enthalpy_of_homolysis_ev": 3.457}
{"bond": "C-H", "radicals_formed": "FC[C]=Cc1cccc(Cl)c1 + hydrogen atom ([H])", "enthalpy_of_homolysis_ev": 4.771}
{"bond": "C-H", "radicals_formed": "FCC=[C]c1cccc(Cl)c1 + hydrogen atom ([H])", "enthalpy_of_homolysis_ev": 4.536}
{"bond": "C-H", "radicals_formed": "FCC=Cc1[c]ccc(Cl)c1 + hydrogen atom ([H])", "enthalpy_of_homolysis_ev": 4.902}
{"bond": "C-H", "radicals_formed": "FCC=Cc1c[c]cc(Cl)c1 + hydrogen atom ([H])", "enthalpy_of_homolysis_ev": 4.898}
{"bond": "C-H", "radicals_formed": "FCC=Cc1cc[c]c(Cl)c1 + hydrogen atom ([H])", "enthalpy_of_homolysis_ev": 4.979}
{"bond": "C-H", "radicals_formed": "FCC=Cc1[c]c(Cl)ccc1 + hydrogen atom ([H])", "enthalpy_of_homolysis_ev": 4.929}

CCN(c1cnc(C(C)CNN)nn1)c1cnns1:

{"bond": "C-C", "radicals_formed": "methyl radical ([CH3]) + [CH2]N(c1cnc(C(C)CNN)nn1)c1cnns1", "enthalpy_of_homolysis_ev": 3.627}
{"bond": "C-N", "radicals_formed": "ethyl radical ([CH2]C) + CC(CNN)c1ncc([N]c2cnns2)nn1", "enthalpy_of_homolysis_ev": 2.987}
{"bond": "C-N", "radicals_formed": "CC[N]c1cnns1 + CC(CNN)c1nc[c]nn1", "enthalpy_of_homolysis_ev": 3.644}
{"bond": "C-C", "radicals_formed": "CCN(c1cn[c]nn1)c1cnns1 + C[CH]CNN", "enthalpy_of_homolysis_ev": 4.504}
{"bond": "C-C", "radicals_formed": "CCN(c1cnc([CH]CNN)nn1)c1cnns1 + methyl radical ([CH3])", "enthalpy_of_homolysis_ev": 3.418}
{"bond": "C-C", "radicals_formed": "C[CH]c1ncc(N(CC)c2cnns2)nn1 + [CH2]NN", "enthalpy_of_homolysis_ev": 3.025}
{"bond": "C-N", "radicals_formed": "[CH2]C(C)c1ncc(N(CC)c2cnns2)nn1 + [NH]N", "enthalpy_of_homolysis_ev": 2.929}
{"bond": "N-N", "radicals_formed": "CCN(c1cnc(C(C)C[NH])nn1)c1cnns1 + amino radical ([NH2])", "enthalpy_of_homolysis_ev": 2.808}
{"bond": "C-N", "radicals_formed": "CC[N]c1cnc(C(C)CNN)nn1 + [c]1cnns1", "enthalpy_of_homolysis_ev": 4.052}
{"bond": "C-H", "radicals_formed": "[CH2]CN(c1cnc(C(C)CNN)nn1)c1cnns1 + hydrogen atom ([H])", "enthalpy_of_homolysis_ev": 4.466}
{"bond": "C-H", "radicals_formed": "C[CH]N(c1cnc(C(C)CNN)nn1)c1cnns1 + hydrogen atom ([H])", "enthalpy_of_homolysis_ev": 4.121}
{"bond": "C-H", "radicals_formed": "CCN(c1[c]nc(C(C)CNN)nn1)c1cnns1 + hydrogen atom ([H])", "enthalpy_of_homolysis_ev": 4.293}
{"bond": "C-H", "radicals_formed": "CCN(c1cnc([C](C)CNN)nn1)c1cnns1 + hydrogen atom ([H])", "enthalpy_of_homolysis_ev": 3.732}
{"bond": "C-H", "radicals_formed": "[CH2]C(CNN)c1ncc(N(CC)c2cnns2)nn1 + hydrogen atom ([H])", "enthalpy_of_homolysis_ev": 4.455}
{"bond": "C-H", "radicals_formed": "CCN(c1cnc(C(C)[CH]NN)nn1)c1cnns1 + hydrogen atom ([H])", "enthalpy_of_homolysis_ev": 3.943}
{"bond": "N-H", "radicals_formed": "CCN(c1cnc(C(C)C[N]N)nn1)c1cnns1 + hydrogen atom ([H])", "enthalpy_of_homolysis_ev": 3.435}
{"bond": "N-H", "radicals_formed": "CCN(c1cnc(C(C)CN[NH])nn1)c1cnns1 + hydrogen atom ([H])", "enthalpy_of_homolysis_ev": 3.520}
{"bond": "C-H", "radicals_formed": "CCN(c1cnc(C(C)CNN)nn1)c1[c]nns1 + hydrogen atom ([H])", "enthalpy_of_homolysis_ev": 4.982}

COC1CC(CN)CCC1=O:

{"bond": "C-O", "radicals_formed": "methyl radical ([CH3]) + NCC1CCC(=O)C([O])C1", "enthalpy_of_homolysis_ev": 3.566}
{"bond": "C-O", "radicals_formed": "methoxy radical (C[O]) + NCC1C[CH]C(=O)CC1", "enthalpy_of_homolysis_ev": 3.349}
{"bond": "C-C", "radicals_formed": "COC1C[CH]CCC1=O + [CH2]N", "enthalpy_of_homolysis_ev": 3.559}
{"bond": "C-N", "radicals_formed": "[CH2]C1CCC(=O)C(OC)C1 + amino radical ([NH2])", "enthalpy_of_homolysis_ev": 3.727}
{"bond": "C-H", "radicals_formed": "[CH2]OC1CC(CN)CCC1=O + hydrogen atom ([H])", "enthalpy_of_homolysis_ev": 4.226}
{"bond": "C-H", "radicals_formed": "CO[C]1CC(CN)CCC1=O + hydrogen atom ([H])", "enthalpy_of_homolysis_ev": 3.585}
{"bond": "C-H", "radicals_formed": "COC1[CH]C(CN)CCC1=O + hydrogen atom ([H])", "enthalpy_of_homolysis_ev": 4.342}
{"bond": "C-H", "radicals_formed": "COC1C[C](CN)CCC1=O + hydrogen atom ([H])", "enthalpy_of_homolysis_ev": 4.253}
{"bond": "C-H", "radicals_formed": "COC1CC([CH]N)CCC1=O + hydrogen atom ([H])", "enthalpy_of_homolysis_ev": 3.997}
{"bond": "N-H", "radicals_formed": "COC1CC(C[NH])CCC1=O + hydrogen atom ([H])", "enthalpy_of_homolysis_ev": 4.319}
{"bond": "C-H", "radicals_formed": "COC1CC(CN)[CH]CC1=O + hydrogen atom ([H])", "enthalpy_of_homolysis_ev": 4.287}
{"bond": "C-H", "radicals_formed": "COC1CC(CN)C[CH]C1=O + hydrogen atom ([H])", "enthalpy_of_homolysis_ev": 4.019}

CCC1CCCC1C(=O)OC:

{"bond": "C-C", "radicals_formed": "methyl radical ([CH3]) + [CH2]C1CCCC1C(=O)OC", "enthalpy_of_homolysis_ev": 3.891}
{"bond": "C-C", "radicals_formed": "ethyl radical ([CH2]C) + COC(=O)C1[CH]CCC1", "enthalpy_of_homolysis_ev": 3.731}
{"bond": "C-C", "radicals_formed": "CCC1[CH]CCC1 + CO[C]=O", "enthalpy_of_homolysis_ev": 3.953}
{"bond": "C-O", "radicals_formed": "CCC1CCCC1[C]=O + methoxy radical (C[O])", "enthalpy_of_homolysis_ev": 4.348}
{"bond": "C-O", "radicals_formed": "CCC1CCCC1C([O])=O + methyl radical ([CH3])", "enthalpy_of_homolysis_ev": 3.775}
{"bond": "C-H", "radicals_formed": "[CH2]CC1CCCC1C(=O)OC + hydrogen atom ([H])", "enthalpy_of_homolysis_ev": 4.403}
{"bond": "C-H", "radicals_formed": "C[CH]C1CCCC1C(=O)OC + hydrogen atom ([H])", "enthalpy_of_homolysis_ev": 4.272}
{"bond": "C-H", "radicals_formed": "CC[C]1CCCC1C(=O)OC + hydrogen atom ([H])", "enthalpy_of_homolysis_ev": 4.132}
{"bond": "C-H", "radicals_formed": "CCC1[CH]CCC1C(=O)OC + hydrogen atom ([H])", "enthalpy_of_homolysis_ev": 4.211}
{"bond": "C-H", "radicals_formed": "CCC1C[CH]CC1C(=O)OC + hydrogen atom ([H])", "enthalpy_of_homolysis_ev": 4.220}
{"bond": "C-H", "radicals_formed": "CCC1CC[CH]C1C(=O)OC + hydrogen atom ([H])", "enthalpy_of_homolysis_ev": 4.209}
{"bond": "C-H", "radicals_formed": "CCC1CCC[C]1C(=O)OC + hydrogen atom ([H])", "enthalpy_of_homolysis_ev": 3.883}
{"bond": "C-H", "radicals_formed": "[CH2]OC(=O)C1CCCC1CC + hydrogen atom ([H])", "enthalpy_of_homolysis_ev": 4.304}

CCCOC(=O)C(O)CN:

{"bond": "C-C", "radicals_formed": "methyl radical ([CH3]) + [CH2]COC(=O)C(O)CN", "enthalpy_of_homolysis_ev": 3.967}
{"bond": "C-C", "radicals_formed": "ethyl radical ([CH2]C) + [CH2]OC(=O)C(O)CN", "enthalpy_of_homolysis_ev": 3.894}
{"bond": "C-O", "radicals_formed": "[CH2]CC + NCC(O)C([O])=O", "enthalpy_of_homolysis_ev": 3.922}
{"bond": "C-O", "radicals_formed": "CCC[O] + NCC(O)[C]=O", "enthalpy_of_homolysis_ev": 4.404}
{"bond": "C-C", "radicals_formed": "CCCO[C]=O + NC[CH]O", "enthalpy_of_homolysis_ev": 3.827}
{"bond": "C-O", "radicals_formed": "CCCOC(=O)[CH]CN + hydroxyl radical ([OH])", "enthalpy_of_homolysis_ev": 3.983}
{"bond": "C-C", "radicals_formed": "CCCOC(=O)[CH]O + [CH2]N", "enthalpy_of_homolysis_ev": 3.047}
{"bond": "C-N", "radicals_formed": "[CH2]C(O)C(=O)OCCC + amino radical ([NH2])", "enthalpy_of_homolysis_ev": 3.824}
{"bond": "C-H", "radicals_formed": "[CH2]CCOC(=O)C(O)CN + hydrogen atom ([H])", "enthalpy_of_homolysis_ev": 4.436}
{"bond": "C-H", "radicals_formed": "C[CH]COC(=O)C(O)CN + hydrogen atom ([H])", "enthalpy_of_homolysis_ev": 4.323}
{"bond": "C-H", "radicals_formed": "CC[CH]OC(=O)C(O)CN + hydrogen atom ([H])", "enthalpy_of_homolysis_ev": 4.267}
{"bond": "C-H", "radicals_formed": "CCCOC(=O)[C](O)CN + hydrogen atom ([H])", "enthalpy_of_homolysis_ev": 3.675}
{"bond": "O-H", "radicals_formed": "CCCOC(=O)C([O])CN + hydrogen atom ([H])", "enthalpy_of_homolysis_ev": 4.736}
{"bond": "C-H", "radicals_formed": "CCCOC(=O)C(O)[CH]N + hydrogen atom ([H])", "enthalpy_of_homolysis_ev": 4.016}
{"bond": "N-H", "radicals_formed": "CCCOC(=O)C(O)C[NH] + hydrogen atom ([H])", "enthalpy_of_homolysis_ev": 4.411}